Vibrations of C=Cc1csc(C=C)n1, C7H7NS (computed, gas phase, harmonic):

Harmonic vibrations (cm^-1): 63, 104, 150, 203, 232, 274, 424, 463, 476, 581, 581, 597, 704, 719, 734, 783, 878, 934, 944, 963, 1006, 1011, 1012, 1056, 1152, 1261, 1306, 1321, 1362, 1423, 1438, 1518, 1537, 1679, 1682, 3151, 3159, 3174, 3191, 3249, 3253, 3258
Zero-point energy: 75.8 kcal/mol
Entropy at 298.15 K (vibrations below 60 cm^-1 counted as 60): 384.8 J/(mol K)
Rotational constants (GHz): 3.065, 0.952, 0.726